Computed bond lengths and angles (gas phase, atoms numbered as in the SMILES, hydrogens last)

**c1ccc2c3c(ccc2c1)CNCC3**

bond     length (Å)
C1:C2    1.409
C2:C3    1.373
C3:C4    1.418
C4:C5    1.431
C5:C6    1.377
C6:C7    1.418
C7:C8    1.365
C8:C9    1.418
C9:C10   1.415
C6-C11   1.512
C11-N12  1.454
N12-C13  1.457
C13-C14  1.525
C10:C1   1.371
C9:C4    1.419
C14-C5   1.509

angle      value (degrees)
C2-C1-C10  119.8
C1-C2-C3   120.5
C2-C3-C4   121.1
C3-C4-C5   122.2
C3-C4-C9   118.1
C5-C4-C9   119.7
C4-C5-C6   119.5
C4-C5-C14  120.1
C6-C5-C14  120.4
C5-C6-C7   120.3
C5-C6-C11  121.4
C7-C6-C11  118.3
C6-C7-C8   121.2
C7-C8-C9   120.2

**C=Cc1ncn[nH]1**

bond   length (Å)
C1=C2  1.334
C2-C3  1.454
C3:N4  1.324
N4:C5  1.356
C5:N6  1.322
N6:N7  1.350
N7:C3  1.348

angle     value (degrees)
C1-C2-C3  122.5
C2-C3-N4  127.5
C2-C3-N7  123.3
N4-C3-N7  109.1
C3-N4-C5  102.9
N4-C5-N6  115.4
C5-N6-N7  101.5
N6-N7-C3  110.9

**C#CN(c1cc2c(OC)cnnc2cc1N)[C@@H]1CN1**

bond     length (Å)
C1#C2    1.206
C2-N3    1.354
N3-C4    1.436
C4:C5    1.369
C5:C6    1.411
C6:C7    1.408
C7-O8    1.347
O8-C9    1.420
C7:C10   1.378
C10:N11  1.359
N11:N12  1.297
N12:C13  1.370
C13:C14  1.407
C14:C15  1.380
C15-N16  1.376
N3-C17   1.440
C17-C18  1.468
C18-N19  1.474
C15:C4   1.432
N19-C17  1.463
C13:C6   1.410

angle      value (degrees)
C1-C2-N3   178.4
C2-N3-C4   116.6
C2-N3-C17  114.1
C4-N3-C17  116.3
N3-C4-C5   120.3
N3-C4-C15  118.4
C5-C4-C15  121.3
C4-C5-C6   120.2
C5-C6-C7   124.4
C5-C6-C13  119.3
C7-C6-C13  116.3
C6-C7-O8   116.9
C6-C7-C10  117.4
O8-C7-C10  125.6

**O=S(=O)(CS)NCC1CC1**

bond    length (Å)
O1=S2   1.426
S2=O3   1.427
S2-C4   1.786
C4-S5   1.798
S2-N6   1.623
N6-C7   1.465
C7-C8   1.498
C8-C9   1.504
C9-C10  1.504
C10-C8  1.499

angle      value (degrees)
O1-S2-O3   122.0
O1-S2-C4   105.9
O1-S2-N6   107.9
O3-S2-C4   106.8
O3-S2-N6   106.8
C4-S2-N6   106.6
S2-C4-S5   113.2
S2-N6-C7   119.4
N6-C7-C8   109.1
C7-C8-C9   118.1
C7-C8-C10  118.7
C9-C8-C10  60.1
C8-C9-C10  59.8
C9-C10-C8  60.1

**O=P(O)(O)CCF**

bond   length (Å)
O1=P2  1.460
P2-O3  1.581
P2-O4  1.583
P2-C5  1.800
C5-C6  1.513
C6-F7  1.401

angle     value (degrees)
O1-P2-O3  117.4
O1-P2-O4  115.0
O1-P2-C5  113.1
O3-P2-O4  100.1
O3-P2-C5  105.1
O4-P2-C5  104.5
P2-C5-C6  110.9
C5-C6-F7  109.3

**C#C[C@@H]1C[C@@H]1[N+](=O)[O-]**

bond   length (Å)
C1#C2  1.204
C2-C3  1.437
C3-C4  1.506
C4-C5  1.488
C5-N6  1.465
N6=O7  1.219
N6-O8  1.223
C5-C3  1.518

angle     value (degrees)
C1-C2-C3  178.8
C2-C3-C4  120.8
C2-C3-C5  121.0
C4-C3-C5  59.0
C3-C4-C5  60.9
C4-C5-N6  118.6
C4-C5-C3  60.1
N6-C5-C3  117.7
C5-N6-O7  118.5
C5-N6-O8  115.9
O7-N6-O8  125.6